Conformers (computed, gas phase, atoms numbered as in the SMILES, hydrogens last, ±0.1 kcal/mol)

CSc1cccc(Br)c1:

| conformer | shape | energy above the lowest (kcal/mol) |
| --- | --- | --- |
| 1 | C1-S2-C3-C4 180° | 0.00 |
| 2 | C1-S2-C3-C4 55° | 1.34 |

16
CSc1cccc(Br)c1 conformer 1, 0.00 kcal/mol
C 1.0521 2.6277 0.7255
S 1.8576 1.3095 -0.1881
C 0.6231 0.0607 -0.2316
C 0.9544 -1.1252 -0.8976
C 0.0379 -2.1604 -0.9757
C -1.2242 -2.0432 -0.3967
C -1.5353 -0.8638 0.2579
Br -3.2381 -0.6710 1.0561
C -0.6355 0.1922 0.3521
H 0.7956 2.3109 1.7337
H 0.1677 2.9860 0.2036
H 1.7808 3.4324 0.7817
H 1.9311 -1.2277 -1.3505
H 0.3038 -3.0714 -1.4925
H -1.9435 -2.8457 -0.4527
H -0.9274 1.0891 0.8747

16
CSc1cccc(Br)c1 conformer 2, 1.34 kcal/mol
C 2.2666 0.8681 1.6089
S 1.4276 -0.7300 1.6413
C 0.2075 -0.4822 0.3854
C 0.5544 -0.0809 -0.9056
C -0.4283 0.0704 -1.8741
C -1.7621 -0.1969 -1.5805
C -2.0896 -0.6107 -0.2979
Br -3.8943 -0.9767 0.1239
C -1.1262 -0.7477 0.6933
H 1.5684 1.6675 1.8417
H 2.7406 1.0502 0.6487
H 3.0347 0.8218 2.3774
H 1.5907 0.0996 -1.1532
H -0.1558 0.3847 -2.8715
H -2.5306 -0.0894 -2.3307
H -1.4038 -1.0479 1.6929

CC(=O)N[C@H]1C[C@@H](OC(=O)c2cccnc2)CN1:

| conformer | shape | energy above the lowest (kcal/mol) |
| --- | --- | --- |
| 1 | C1-C2-N4-C5 178°; C2-N4-C5-C6 -177°; C6-C7-O8-C9 -172°; C7-O8-C9-O10 -1°; O8-C9-C11-C12 178° | 0.00 |
| 2 | C1-C2-N4-C5 175°; C2-N4-C5-C6 171°; C6-C7-O8-C9 -74°; C7-O8-C9-O10 0°; O8-C9-C11-C12 179° | 1.55 |
| 3 | C1-C2-N4-C5 174°; C2-N4-C5-C6 173°; C6-C7-O8-C9 -75°; C7-O8-C9-O10 -1°; O8-C9-C11-C12 -3° | 1.88 |
| 4 | C1-C2-N4-C5 177°; C2-N4-C5-C6 120°; C6-C7-O8-C9 -168°; C7-O8-C9-O10 0°; O8-C9-C11-C12 3° | 2.57 |
| 5 | C1-C2-N4-C5 177°; C2-N4-C5-C6 83°; C6-C7-O8-C9 -172°; C7-O8-C9-O10 -1°; O8-C9-C11-C12 179° | 2.58 |

CC(=O)NCC(=O)c1c([N+](=O)[O-])csc1Cl:

| conformer | shape | energy above the lowest (kcal/mol) |
| --- | --- | --- |
| 1 | C1-C2-N4-C5 179°; C2-N4-C5-C6 72°; N4-C5-C6-O7 -176°; C5-C6-C8-C9 58°; C8-C9-N10-O11 -171° | 0.00 |
| 2 | C1-C2-N4-C5 -178°; C2-N4-C5-C6 90°; N4-C5-C6-O7 128°; C5-C6-C8-C9 -73°; C8-C9-N10-O11 175° | 1.12 |
| 3 | C1-C2-N4-C5 -177°; C2-N4-C5-C6 161°; N4-C5-C6-O7 -2°; C5-C6-C8-C9 -97°; C8-C9-N10-O11 -173° | 1.36 |
| 4 | C1-C2-N4-C5 168°; C2-N4-C5-C6 -81°; N4-C5-C6-O7 -2°; C5-C6-C8-C9 91°; C8-C9-N10-O11 174° | 1.45 |
| 5 | C1-C2-N4-C5 175°; C2-N4-C5-C6 -61°; N4-C5-C6-O7 -47°; C5-C6-C8-C9 48°; C8-C9-N10-O11 -173° | 1.73 |